Geometry, calculated (isolated molecules, Å, at the energy minimum)

COCCC(=O)O[C@@H](C)CCCl, C8H15ClO3:

27
COCCC(=O)O[C@@H](C)CCCl
Cl -0.306 -2.091 1.983
H 0.935 -3.177 0.323
C -0.616 1.274 -0.543
H 0.295 3.130 -1.015
H 2.442 -0.180 2.525
O -0.451 0.068 -1.105
H 0.632 2.632 1.381
H 1.055 -1.403 0.210
C -0.708 -2.241 -0.720
H -1.898 -0.674 0.154
C 2.192 0.855 2.315
O -1.600 1.614 0.063
H 3.087 1.476 2.425
C 1.315 2.217 0.632
H -1.421 -3.042 -0.524
H -3.260 -1.681 -1.692
H 1.274 1.709 -1.457
C -2.513 -0.914 -1.891
H -3.010 0.053 -1.919
O 1.696 0.909 0.996
H -0.238 -2.444 -1.687
H 2.193 2.868 0.564
C 0.379 -2.244 0.334
H 1.436 1.191 3.030
H -2.062 -1.111 -2.863
C -1.457 -0.927 -0.809
C 0.609 2.134 -0.709

Rotational constants (GHz): 0.845, 0.690, 0.444

COCCC(=O)O[C@@H](C)CSC, C8H16O3S:

28
COCCC(=O)O[C@@H](C)CSC
C 1.587 -1.505 -0.941
H -3.148 1.429 0.401
O -0.669 -1.093 -0.217
C 0.515 -0.965 -0.029
O 1.080 -0.085 -2.748
H 0.375 2.288 1.611
H 1.110 -0.691 3.664
H 0.493 1.149 -4.234
H 1.771 -2.541 -0.650
C -3.108 1.136 1.448
H -0.747 -0.505 2.050
C 0.811 0.293 3.309
H -0.621 1.468 0.403
C 0.090 0.188 1.988
H 0.162 -1.914 -2.491
S -1.874 2.114 2.326
H 1.702 0.911 3.202
O 1.043 -0.353 1.042
H -2.896 0.072 1.518
H 1.858 -1.977 -3.024
C 1.146 -1.446 -2.383
H 2.509 -0.947 -0.796
C -0.398 1.533 1.468
C 0.515 0.083 -4.027
H -4.067 1.342 1.916
H 0.152 0.748 4.046
H 1.113 -0.420 -4.793
H -0.504 -0.313 -4.059

Rotational constants (GHz): 1.212, 0.392, 0.333

COCCC(=O)O[C@@H](C)C[Si](C)(C)C, C10H22O3Si:

36
COCCC(=O)O[C@@H](C)C[Si](C)(C)C
H -2.016 0.121 3.900
Si -0.432 -0.039 1.991
C 1.462 -0.519 -2.430
H -2.089 1.626 1.160
H -0.665 -0.941 4.293
H -0.670 1.544 0.103
H -2.107 -2.640 -1.990
H -3.036 -2.879 -0.506
H 2.702 3.262 -1.821
C 1.426 -0.173 1.875
H 1.758 -0.022 0.849
C -1.288 -1.527 1.202
H 1.066 1.383 -3.344
C 1.760 0.953 -2.614
H 1.903 0.585 2.500
O -0.913 -0.280 -2.653
H 2.783 1.097 -2.978
C -1.426 -1.480 -0.307
H 1.573 3.380 -0.451
H -1.428 -3.597 -0.657
C -1.002 1.525 1.143
H -2.000 -0.605 -0.613
H 1.776 -1.150 2.212
H 2.126 -0.953 -1.687
O -0.082 -1.314 -0.832
H 1.596 -1.037 -3.380
H -0.449 0.807 4.325
C 0.023 -0.685 -2.009
C -2.035 -2.728 -0.908
H -0.580 2.401 1.640
C -0.938 -0.010 3.793
H -2.293 -1.601 1.627
C 1.714 2.976 -1.450
H -0.763 -2.443 1.491
O 1.593 1.574 -1.358
H 0.952 3.390 -2.117

Rotational constants (GHz): 0.697, 0.458, 0.325

COCCC(=O)O[C@@H](C)Cc1ccncc1, C12H17NO3:

33
COCCC(=O)O[C@@H](C)Cc1ccncc1
C -0.350 -0.916 3.125
C -2.133 0.199 0.378
H 0.438 -2.373 4.493
C 2.973 1.512 -1.915
H -0.057 -0.918 -2.647
C -1.139 0.752 1.402
H 2.731 -1.843 1.134
O -1.427 -0.249 -0.801
N 1.664 -2.198 2.853
H -1.210 -0.690 3.742
H 3.594 1.251 -2.777
H -3.626 -1.318 0.106
H -1.721 1.150 2.235
C -2.922 -0.992 0.868
H 2.727 2.576 -1.966
H 3.528 1.314 -1.002
C -0.272 0.133 -2.822
C 0.576 -1.862 3.548
H -0.897 0.221 -3.711
H 1.536 0.560 -3.917
H -3.479 -0.723 1.765
C 1.845 -1.566 1.690
C -0.157 -0.263 1.911
O -1.277 1.880 -1.519
H -2.259 -1.821 1.109
O 1.804 0.725 -1.876
C 1.006 0.914 -3.026
H 0.776 1.976 -3.153
H -2.796 1.010 0.079
C 0.981 -0.604 1.181
C -1.040 0.706 -1.658
H -0.614 1.588 0.941
H 1.197 -0.133 0.232

Rotational constants (GHz): 0.709, 0.384, 0.279

COCC[C@@H](C)OC(=O)CB(O)O, C7H15BO5:

28
COCC[C@@H](C)OC(=O)CB(O)O
H -0.944 -0.466 1.901
O 1.184 3.652 -1.482
C 0.250 -2.053 0.003
H -2.629 -0.653 1.378
H 1.558 2.016 1.183
H -1.720 2.540 0.136
H -1.768 -1.854 -0.686
H -1.172 1.907 1.701
O -1.463 0.535 0.175
H 0.004 -3.353 -1.690
C 1.264 0.078 -0.256
O 0.736 -0.992 -0.850
O 1.434 2.858 0.718
C -1.232 -1.847 0.265
C -1.593 -0.586 1.025
C 1.583 1.172 -1.226
C 0.526 -3.344 -0.734
H 0.184 -4.192 -0.143
H -2.862 1.674 1.190
H 1.035 1.030 -2.153
H -1.582 -2.704 0.845
B 1.382 2.621 -0.615
H 1.120 4.489 -1.017
H 1.592 -3.457 -0.919
H 2.647 1.075 -1.469
O 1.485 0.145 0.938
H 0.806 -2.012 0.938
C -1.825 1.723 0.844

Rotational constants (GHz): 1.182, 0.541, 0.434

COCC[C@@H](C)OC(=O)CC(F)F, C8H14F2O3:

27
COCC[C@@H](C)OC(=O)CC(F)F
H 1.244 -0.556 -0.812
C -3.383 -1.344 -0.577
H 1.017 4.028 -1.014
C 1.988 -1.911 0.688
C 1.256 -0.656 0.271
O 1.337 1.982 -0.952
F -4.621 -1.533 -0.052
C -2.352 -1.460 0.513
C 1.132 1.860 0.437
H -2.500 -0.665 1.239
H 1.736 0.521 1.993
C 1.819 0.598 0.907
H 3.029 -1.853 0.370
H 0.059 1.816 0.656
H 2.880 0.657 0.658
H -3.236 -2.045 -1.394
H 1.545 2.732 0.958
H 1.963 -2.022 1.772
F -3.357 -0.085 -1.091
C -0.961 -1.421 -0.068
O -0.655 -1.960 -1.101
H 1.539 -2.788 0.228
H 0.879 3.136 -2.545
H -2.481 -2.420 1.013
O -0.126 -0.738 0.717
C 0.666 3.102 -1.481
H -0.414 3.021 -1.332

Rotational constants (GHz): 1.011, 0.420, 0.330